Enthalpies of homolysis, calculated (isolated molecules, 298.15 K, from a machine-learned potential, ±0.5 kcal/mol)

C#Cc1cc(S)cc(C#Cc2ncncn2)c1

bond: radicals formed, enthalpy of homolysis (kcal/mol)
C-C: C#Cc1c[c]cc(S)c1 + [C]#Cc1ncncn1, 142.0
C-C: [C]#C + Sc1c[c]cc(C#Cc2ncncn2)c1, 139.4
C-C: [C]#Cc1cc(S)cc(C#C)c1 + [c]1ncncn1, 131.8
C-H: [C]#Cc1cc(S)cc(C#Cc2ncncn2)c1 + [H] (hydrogen atom), 131.8
C-H: C#Cc1[c]c(C#Cc2ncncn2)cc(S)c1 + [H] (hydrogen atom), 116.2
C-H: C#Cc1cc(S)[c]c(C#Cc2ncncn2)c1 + [H] (hydrogen atom), 114.6
C-H: C#Cc1[c]c(S)cc(C#Cc2ncncn2)c1 + [H] (hydrogen atom), 114.4
C-H: C#Cc1cc(S)cc(C#Cc2n[c]ncn2)c1 + [H] (hydrogen atom), 108.2
C-S: C#Cc1c[c]cc(C#Cc2ncncn2)c1 + [SH] (sulfanyl radical), 87.8
S-H: C#Cc1cc([S])cc(C#Cc2ncncn2)c1 + [H] (hydrogen atom), 81.6

C=Cc1cccc(CN)c1

C-C: [CH]=C (vinyl radical) + NCc1c[c]ccc1, 115.7
C-H: C=Cc1cc[c]c(CN)c1 + [H] (hydrogen atom), 112.8
C-H: C=Cc1c[c]cc(CN)c1 + [H] (hydrogen atom), 112.5
C-H: C=Cc1[c]ccc(CN)c1 + [H] (hydrogen atom), 112.3
C-H: C=Cc1[c]c(CN)ccc1 + [H] (hydrogen atom), 112.0
C-H: [CH]=Cc1cccc(CN)c1 + [H] (hydrogen atom), 111.8
C-H: C=[C]c1cccc(CN)c1 + [H] (hydrogen atom), 103.2
N-H: C=Cc1cccc(C[NH])c1 + [H] (hydrogen atom), 99.9
C-C: C=Cc1c[c]ccc1 + [CH2]N, 95.1
C-H: C=Cc1cccc([CH]N)c1 + [H] (hydrogen atom), 80.1
C-N: [CH2]c1cccc(C=C)c1 + [NH2] (amino radical), 73.1

C#CCCOC=CN

C-H: [C]#CCCOC=CN + [H] (hydrogen atom), 133.3
C-C: [C]#C + [CH2]COC=CN, 125.9
C-H: C#CCCO[C]=CN + [H] (hydrogen atom), 109.6
C-H: C#CCCOC=[C]N + [H] (hydrogen atom), 105.9
C-N: [CH]=COCCC#C + [NH2] (amino radical), 100.7
C-O: C#CCC[O] + [CH]=CN, 99.3
C-H: C#CC[CH]OC=CN + [H] (hydrogen atom), 96.5
C-H: C#C[CH]COC=CN + [H] (hydrogen atom), 90.2
N-H: C#CCCOC=C[NH] + [H] (hydrogen atom), 84.1
C-C: C#C[CH2] + [CH2]OC=CN, 76.1
C-O: C#CC[CH2] + NC=C[O], 50.1